Enthalpies of isomers of C6H9NO, calculated (isolated molecules, 298.15 K, ±0.18 kcal/mol):

isomer             ΔH relative to the lowest isomer listed (kcal/mol)
C=C/C=C(\C)C(N)=O  0.0
C=C/C=C(/C)C(N)=O  1.2